# Conformers (computed, isolated molecules, atoms numbered as in the SMILES, hydrogens last, ±0.1 kcal/mol)

## CO/C(C)=C\C(N)=O

conformer,shape,energy above the lowest (kcal/mol)
1,C1-O2-C3-C4 -28°; C3-C5-C6-N7 1°; C5-C6-N7-H16 177°,0.00
2,C1-O2-C3-C4 -160°; C3-C5-C6-N7 -155°; C5-C6-N7-H16 176°,1.72

## CO/C(C)=C/OC(C)=O

conformer,shape,energy above the lowest (kcal/mol)
1,C1-O2-C3-C4 -179°; C3-C5-O6-C7 180°; C5-O6-C7-C8 180°,0.00
2,C1-O2-C3-C4 179°; C3-C5-O6-C7 176°; C5-O6-C7-C8 178°,0.02
3,C1-O2-C3-C4 54°; C3-C5-O6-C7 -176°; C5-O6-C7-C8 -180°,3.55
4,C1-O2-C3-C4 53°; C3-C5-O6-C7 -171°; C5-O6-C7-C8 -177°,3.60
5,C1-O2-C3-C4 -180°; C3-C5-O6-C7 -116°; C5-O6-C7-C8 2°,6.04

## CO/C(C)=C\OC(C)=O

conformer,shape,energy above the lowest (kcal/mol)
1,C1-O2-C3-C4 -180°; C3-C5-O6-C7 178°; C5-O6-C7-C8 -180°,0.00
2,C1-O2-C3-C4 39°; C3-C5-O6-C7 178°; C5-O6-C7-C8 179°,1.04
3,C1-O2-C3-C4 79°; C3-C5-O6-C7 -173°; C5-O6-C7-C8 -178°,1.59
4,C1-O2-C3-C4 -174°; C3-C5-O6-C7 115°; C5-O6-C7-C8 1°,5.26

## CO/C(C)=C\c1ccccc1

conformer,shape,energy above the lowest (kcal/mol)
1,C1-O2-C3-C4 -30°; C3-C5-C6-C7 -176°,0.00
2,C1-O2-C3-C4 34°; C3-C5-C6-C7 -14°,0.01
3,C1-O2-C3-C4 -102°; C3-C5-C6-C7 22°,0.82
4,C1-O2-C3-C4 145°; C3-C5-C6-C7 141°,1.19

## CO/C=C(/C)Br

conformer,shape,energy above the lowest (kcal/mol)
1,C1-O2-C3-C4 166°,0.00
2,C1-O2-C3-C4 -1°,3.18

## CO/C=C(\C)Br

conformer,shape,energy above the lowest (kcal/mol)
1,C1-O2-C3-C4 167°,0.00
2,C1-O2-C3-C4 0°,5.53